# Computed deprotonation enthalpies (gas phase, 298.15 K, from a machine-learned potential, ±2 kJ/mol)

## CC(C)c1cccnc1O

ion formed,atom,deprotonation enthalpy (kJ/mol)
CC(C)c1cccnc1[O-],O,1448.4

## CC(=O)C1CC1=O

ion formed,atom,deprotonation enthalpy (kJ/mol)
CC(=O)[C-]1CC1=O,C,1443.7
[CH2-]C(=O)C1CC1=O,C,1499.6

## C#CCNC(=O)C(N)C(=O)OC

ion formed,atom,deprotonation enthalpy (kJ/mol)
C#CCNC(=O)[C-](N)C(=O)OC,C,1441.4
C#CC[N-]C(=O)C(N)C(=O)OC,N,1452.5
[C-]#CCNC(=O)C(N)C(=O)OC,C,1528.0
C#CCNC(=O)C([NH-])C(=O)OC,N,1551.2